Interaction energies (computed, isolated molecules, molecules kept rigid in the shapes that they have in contact, zero with the same shapes far apart, machine-learned potential, ±0.004 eV):

**c1cnc[nH]1 and C[N+](=O)[O-], N···C**

distance (Å)  energy (eV)
2.87          -0.131
3.07          -0.270
3.27          -0.301
3.47          -0.284
3.67          -0.250
3.97          -0.194
4.27          -0.148
4.77          -0.094
5.27          -0.061
6.27          -0.029
7.27          -0.016
9.27          -0.006

**CCOCOC and N, O···H**

distance (Å)  energy (eV)
1.76          -0.073
1.96          -0.169
2.16          -0.190
2.36          -0.179
2.56          -0.156
2.86          -0.120
3.16          -0.089
3.66          -0.053
4.16          -0.032
5.16          -0.013
6.16          -0.007
8.16          -0.002